Conformers (computed, isolated molecules, atoms numbered as in the SMILES, hydrogens last, ±0.4 kJ/mol)

CC(=O)O/C=C\[C@@H](C=O)Oc1ccccc1

conformer,shape,relative energy (kJ/mol)
1,C1-C2-O4-C5 180°; C2-O4-C5-C6 -178°; C5-C6-C7-C8 110°; C6-C7-C8-O9 -79°; C6-C7-O10-C11 74°,0.0
2,C1-C2-O4-C5 179°; C2-O4-C5-C6 -177°; C5-C6-C7-C8 87°; C6-C7-C8-O9 -98°; C6-C7-O10-C11 173°,0.1
3,C1-C2-O4-C5 179°; C2-O4-C5-C6 -178°; C5-C6-C7-C8 88°; C6-C7-C8-O9 -99°; C6-C7-O10-C11 171°,0.1
4,C1-C2-O4-C5 -179°; C2-O4-C5-C6 -179°; C5-C6-C7-C8 112°; C6-C7-C8-O9 -43°; C6-C7-O10-C11 76°,0.1
5,C1-C2-O4-C5 179°; C2-O4-C5-C6 177°; C5-C6-C7-C8 102°; C6-C7-C8-O9 119°; C6-C7-O10-C11 76°,4.9

C[Si](C)(C)[C@@H](O)CC(=O)CF

conformer,shape,relative energy (kJ/mol)
1,C1-Si2-C5-O6 60°; Si2-C5-O6-H22 -170°; Si2-C5-C7-C8 -179°; C5-C7-C8-O9 0°; C7-C8-C10-F11 6°; hydrogen bond O6-H···O9 2.15 Å,0.0
2,C1-Si2-C5-O6 -62°; Si2-C5-O6-H22 -170°; Si2-C5-C7-C8 179°; C5-C7-C8-O9 1°; C7-C8-C10-F11 -179°; hydrogen bond O6-H···O9 2.16 Å,8.1
3,C1-Si2-C5-O6 70°; Si2-C5-O6-H22 70°; Si2-C5-C7-C8 -71°; C5-C7-C8-O9 -7°; C7-C8-C10-F11 -8°; hydrogen bond O6-H···O9 2.13 Å,8.6
4,C1-Si2-C5-O6 -170°; Si2-C5-O6-H22 -180°; Si2-C5-C7-C8 -63°; C5-C7-C8-O9 98°; C7-C8-C10-F11 -19°,9.4
5,C1-Si2-C5-O6 -177°; Si2-C5-O6-H22 65°; Si2-C5-C7-C8 -170°; C5-C7-C8-O9 114°; C7-C8-C10-F11 -24°,11.2

NC(=O)[C@@](N)(O)Cc1ccc([N+](=O)[O-])cc1

conformer,shape,relative energy (kJ/mol)
1,H17-N1-C2-O3 169°; N1-C2-C4-N5 35°; C2-C4-N5-H19 73°; C2-C4-O6-H21 19°; C2-C4-C7-C8 178°; hydrogen bond O6-H···O3 2.00 Å,0.0
2,H17-N1-C2-O3 8°; N1-C2-C4-N5 42°; C2-C4-N5-H19 -171°; C2-C4-O6-H21 15°; C2-C4-C7-C8 -56°; hydrogen bond O6-H···O3 1.98 Å,1.4
3,H17-N1-C2-O3 -176°; N1-C2-C4-N5 24°; C2-C4-N5-H19 68°; C2-C4-O6-H21 27°; C2-C4-C7-C8 56°; hydrogen bond O6-H···O3 2.09 Å,3.2
4,H17-N1-C2-O3 -172°; N1-C2-C4-N5 -140°; C2-C4-N5-H19 -30°; C2-C4-O6-H21 -95°; C2-C4-C7-C8 170°,6.1

O=C1C[C@@H](OC(F)(F)F)CO1

conformer,shape,relative energy (kJ/mol)
1,C3-C4-O5-C6 -153°; C4-O5-C6-F7 -55°,0.0
2,C3-C4-O5-C6 -98°; C4-O5-C6-F7 56°,0.5
3,C3-C4-O5-C6 -87°; C4-O5-C6-F7 57°,1.5
4,C3-C4-O5-C6 -162°; C4-O5-C6-F7 63°,1.7
5,C3-C4-O5-C6 65°; C4-O5-C6-F7 69°,14.9

COC(=O)c1cnccc1S

conformer,shape,relative energy (kJ/mol)
1,C1-O2-C3-O4 0°; O2-C3-C5-C6 2°; C9-C10-S11-H18 179°,0.0
2,C1-O2-C3-O4 0°; O2-C3-C5-C6 177°; C9-C10-S11-H18 1°,8.5
3,C1-O2-C3-O4 0°; O2-C3-C5-C6 -160°; C9-C10-S11-H18 174°,13.3

CSCC(O)(O)c1cccs1

conformer,shape,relative energy (kJ/mol)
1,C1-S2-C3-C4 -82°; S2-C3-C4-O5 73°; C3-C4-O5-H17 -179°; C3-C4-O6-H18 43°; C3-C4-C7-C8 -85°,0.0
2,C1-S2-C3-C4 104°; S2-C3-C4-O5 75°; C3-C4-O5-H17 -175°; C3-C4-O6-H18 49°; C3-C4-C7-C8 -85°,7.7
3,C1-S2-C3-C4 107°; S2-C3-C4-O5 73°; C3-C4-O5-H17 -177°; C3-C4-O6-H18 50°; C3-C4-C7-C8 100°,9.5
4,C1-S2-C3-C4 92°; S2-C3-C4-O5 -173°; C3-C4-O5-H17 -55°; C3-C4-O6-H18 -176°; C3-C4-C7-C8 90°,13.5